Calculated effects of one substituent (isolated molecules, 298.15 K, ±2 kJ/mol):

Bond dissociation enthalpy:

substituent	molecule	product	bond dissociation enthalpy (kJ/mol)
ethynyl	C#CCC(=O)c1cccc(Cc2ccccc2)c1	C#C[CH2] + O=[C]c1cccc(Cc2ccccc2)c1	302
cyano	N#CCC(=O)c1cccc(Cc2ccccc2)c1	[CH2]C#N + O=[C]c1cccc(Cc2ccccc2)c1	316
methylthio	CSCC(=O)c1cccc(Cc2ccccc2)c1	[CH2]SC + O=[C]c1cccc(Cc2ccccc2)c1	322
mercapto	O=C(CS)c1cccc(Cc2ccccc2)c1	O=[C]c1cccc(Cc2ccccc2)c1 + [CH2]S	323
amino	NCC(=O)c1cccc(Cc2ccccc2)c1	[CH2]N + O=[C]c1cccc(Cc2ccccc2)c1	325
chloro	O=C(CCl)c1cccc(Cc2ccccc2)c1	O=[C]c1cccc(Cc2ccccc2)c1 + [CH2]Cl	334
fluoro	O=C(CF)c1cccc(Cc2ccccc2)c1	O=[C]c1cccc(Cc2ccccc2)c1 + [CH2]F	342
hydroxy	O=C(CO)c1cccc(Cc2ccccc2)c1	O=[C]c1cccc(Cc2ccccc2)c1 + [CH2]O	348
ethyl	CCCC(=O)c1cccc(Cc2ccccc2)c1	[CH2]CC + O=[C]c1cccc(Cc2ccccc2)c1	353
H	CC(=O)c1cccc(Cc2ccccc2)c1	[CH3] + O=[C]c1cccc(Cc2ccccc2)c1	356
aminomethyl	NCCC(=O)c1cccc(Cc2ccccc2)c1	[CH2]CN + O=[C]c1cccc(Cc2ccccc2)c1	360
hydroxymethyl	O=C(CCO)c1cccc(Cc2ccccc2)c1	O=[C]c1cccc(Cc2ccccc2)c1 + [CH2]CO	364

substituent	molecule	product	bond dissociation enthalpy (kJ/mol)
tert-butyl	CN(C)c1cccc(C(=O)OCC(C)(C)C)c1	CN(C)c1cc[c]c(C(=O)OCC(C)(C)C)c1 + [H]	479
isopropyl	CC(C)COC(=O)c1cccc(N(C)C)c1	CC(C)COC(=O)c1[c]ccc(N(C)C)c1 + [H]	480
cyclopropyl	CN(C)c1cccc(C(=O)OCC2CC2)c1	CN(C)c1cc[c]c(C(=O)OCC2CC2)c1 + [H]	480
dimethylamino	CN(C)COC(=O)c1cccc(N(C)C)c1	CN(C)COC(=O)c1[c]ccc(N(C)C)c1 + [H]	480
formyl	CN(C)c1cccc(C(=O)OCC=O)c1	CN(C)c1cc[c]c(C(=O)OCC=O)c1 + [H]	480
mercapto	CN(C)c1cccc(C(=O)OCS)c1	CN(C)c1cc[c]c(C(=O)OCS)c1 + [H]	480
fluoro	CN(C)c1cccc(C(=O)OCF)c1	CN(C)c1cc[c]c(C(=O)OCF)c1 + [H]	480
bromo	CN(C)c1cccc(C(=O)OCBr)c1	CN(C)c1cc[c]c(C(=O)OCBr)c1 + [H]	481
nitro	CN(C)c1cccc(C(=O)OC[N+](=O)[O-])c1	CN(C)c1cc[c]c(C(=O)OC[N+](=O)[O-])c1 + [H]	481
methoxy	COCOC(=O)c1cccc(N(C)C)c1	COCOC(=O)c1[c]ccc(N(C)C)c1 + [H]	481
acetamido	CC(=O)NCOC(=O)c1cccc(N(C)C)c1	CC(=O)NCOC(=O)c1[c]ccc(N(C)C)c1 + [H]	481
trifluoromethyl	CN(C)c1cccc(C(=O)OCC(F)(F)F)c1	CN(C)c1cc[c]c(C(=O)OCC(F)(F)F)c1 + [H]	481

Deprotonation enthalpy:

substituent	molecule	product	deprotonation enthalpy (kJ/mol)
carbamoyl	NC(=O)CNS(=O)(=O)c1cccc(C(N)=O)c1	NC(=O)C[N-]S(=O)(=O)c1cccc(C(N)=O)c1	1364
formyl	NC(=O)c1cccc(S(=O)(=O)NCC=O)c1	NC(=O)c1cccc(S(=O)(=O)[N-]CC=O)c1	1374
acetyl	CC(=O)CNS(=O)(=O)c1cccc(C(N)=O)c1	CC(=O)C[N-]S(=O)(=O)c1cccc(C(N)=O)c1	1381
methylthio	CSCNS(=O)(=O)c1cccc(C(N)=O)c1	CSC[N-]S(=O)(=O)c1cccc(C(N)=O)c1	1393
hydroxy	NC(=O)c1cccc(S(=O)(=O)NCO)c1	NC(=O)c1cccc(S(=O)(=O)[N-]CO)c1	1394
ethynyl	C#CCNS(=O)(=O)c1cccc(C(N)=O)c1	C#CC[N-]S(=O)(=O)c1cccc(C(N)=O)c1	1395
methoxy	COCNS(=O)(=O)c1cccc(C(N)=O)c1	COC[N-]S(=O)(=O)c1cccc(C(N)=O)c1	1401
tert-butyl	CC(C)(C)CNS(=O)(=O)c1cccc(C(N)=O)c1	CC(C)(C)C[N-]S(=O)(=O)c1cccc(C(N)=O)c1	1405
isopropyl	CC(C)CNS(=O)(=O)c1cccc(C(N)=O)c1	CC(C)C[N-]S(=O)(=O)c1cccc(C(N)=O)c1	1412
aminomethyl	NCCNS(=O)(=O)c1cccc(C(N)=O)c1	NCC[N-]S(=O)(=O)c1cccc(C(N)=O)c1	1414
cyclopropyl	NC(=O)c1cccc(S(=O)(=O)NCC2CC2)c1	NC(=O)c1cccc(S(=O)(=O)[N-]CC2CC2)c1	1418
H	CNS(=O)(=O)c1cccc(C(N)=O)c1	C[N-]S(=O)(=O)c1cccc(C(N)=O)c1	1419